Proton affinities, computed (isolated molecules, 298.15 K, from a machine-learned potential, ±2 kJ/mol):

CN(CO)C(=O)CF:

ion formed         atom  proton affinity (kJ/mol)
CN(CO)C(=[OH+])CF  O     877

C=CCC(C=C)CC(S)C=C:

ion formed               atom  proton affinity (kJ/mol)
C=CCC(C=C)CC([SH2+])C=C  S     821

CCC=CNC(C)=O:

ion formed        atom  proton affinity (kJ/mol)
CCC=CNC(C)=[OH+]  O     897

NNc1cc(F)ccc1[N+](=O)[O-]:

ion formed                      atom  proton affinity (kJ/mol)
[NH3+]Nc1cc(F)ccc1[N+](=O)[O-]  N     850
N[NH2+]c1cc(F)ccc1[N+](=O)[O-]  N     844

CN(C(=O)C1COSC1Cl)C(N)(NO)c1nnsn1:

ion formed                              atom  proton affinity (kJ/mol)
CN(C(=O)C1COSC1Cl)C([NH3+])(NO)c1nnsn1  N     932
CN(C(=O)C1COSC1Cl)C(N)([NH2+]O)c1nnsn1  N     916
CN(C(=[OH+])C1COSC1Cl)C(N)(NO)c1nnsn1   O     914
CN(C(=O)C1COSC1Cl)C(N)(NO)c1nsn[nH+]1   N     894
CN(C(=O)C1COSC1Cl)C(N)(NO)c1nns[nH+]1   N     862
CN(C(=O)C1COSC1Cl)C(N)(NO)c1n[nH+]sn1   N     831

CNS(=O)(=O)c1cccc(SC)c1:

ion formed                   atom  proton affinity (kJ/mol)
CNS(=O)(=[OH+])c1cccc(SC)c1  O     833
CNS(=O)(=O)c1cccc([SH+]C)c1  S     821